# Computed reaction enthalpies from bond strengths (isolated molecules, 298.15 K, bond dissociation enthalpies in kJ/mol, ±3 kJ/mol)

O=CC1CC(Cc2ccccc2)CO1 + chlorine, ClCl → hydrogen chloride, Cl + O=CC1CC(Cc2cccc(Cl)c2)CO1; broken H-C in O=CC1CC(Cc2ccccc2)CO1 470.7, Cl-Cl in chlorine, ClCl 242.0; formed H-Cl in hydrogen chloride, Cl 431.1, C-Cl in O=CC1CC(Cc2cccc(Cl)c2)CO1 403.3; ΔH 712.7 - 834.4 = -121.7 kJ/mol